**Conformers (calculated, gas phase, atoms numbered as in the SMILES, hydrogens last, ±0.1 kcal/mol)**

O=[N+]([O-])c1cnoc1/C(O)=C(\F)c1cc[nH]n1:

conformer	shape	energy above the lowest (kcal/mol)
1	O1-N2-C4-C5 -165°; O7-C8-C9-O10 44°; C8-C9-O10-H19 -177°; C9-C11-C13-C14 179°; hydrogen bond O10-H···N17 1.85 Å	0.00
2	O1-N2-C4-C5 -13°; O7-C8-C9-O10 126°; C8-C9-O10-H19 176°; C9-C11-C13-C14 179°; hydrogen bond O10-H···N17 1.86 Å	1.11
3	O1-N2-C4-C5 4°; O7-C8-C9-O10 -152°; C8-C9-O10-H19 -36°; C9-C11-C13-C14 -176°; hydrogen bond O10-H···O3 1.75 Å	5.42

O=[N+]([O-])c1conc1/N=N/[C@H]1CN[C@H](B(O)O)c2nncnc21:

conformer	shape	energy above the lowest (kcal/mol)
1	O1-N2-C4-C5 25°; N7-C8-N9-N10 -138°; N9-N10-C11-C12 109°; N13-C14-B15-O16 25°; C14-B15-O16-H30 0°; hydrogen bond O16-H···N13 2.29 Å; hydrogen bond O17-H···N19 1.97 Å	0.00
2	O1-N2-C4-C5 -172°; N7-C8-N9-N10 56°; N9-N10-C11-C12 107°; N13-C14-B15-O16 24°; C14-B15-O16-H30 1°; hydrogen bond O16-H···N13 2.29 Å; hydrogen bond O17-H···N19 1.97 Å	0.91
3	O1-N2-C4-C5 6°; N7-C8-N9-N10 59°; N9-N10-C11-C12 111°; N13-C14-B15-O16 25°; C14-B15-O16-H30 1°; hydrogen bond O16-H···N13 2.29 Å; hydrogen bond O17-H···N19 1.97 Å	0.93
4	O1-N2-C4-C5 10°; N7-C8-N9-N10 61°; N9-N10-C11-C12 -90°; N13-C14-B15-O16 -51°; C14-B15-O16-H30 -180°	7.95
5	O1-N2-C4-C5 -152°; N7-C8-N9-N10 -143°; N9-N10-C11-C12 -90°; N13-C14-B15-O16 127°; C14-B15-O16-H30 177°	8.54

O=[N+]([O-])c1conc1/N=N\[C@H]1CN[C@H](B(O)O)c2nncnc21:

conformer	shape	energy above the lowest (kcal/mol)
1	O1-N2-C4-C5 7°; N7-C8-N9-N10 -86°; N9-N10-C11-C12 147°; N13-C14-B15-O16 -167°; C14-B15-O16-H30 1°; hydrogen bond O16-H···N19 2.10 Å; hydrogen bond O17-H···N13 2.18 Å	0.00
2	O1-N2-C4-C5 10°; N7-C8-N9-N10 97°; N9-N10-C11-C12 121°; N13-C14-B15-O16 32°; C14-B15-O16-H30 178°; hydrogen bond O17-H···N19 1.94 Å	1.78
3	O1-N2-C4-C5 -2°; N7-C8-N9-N10 73°; N9-N10-C11-C12 -91°; N13-C14-B15-O16 -33°; C14-B15-O16-H30 1°	7.65
4	O1-N2-C4-C5 -5°; N7-C8-N9-N10 -72°; N9-N10-C11-C12 105°; N13-C14-B15-O16 -51°; C14-B15-O16-H30 180°	9.54
5	O1-N2-C4-C5 10°; N7-C8-N9-N10 102°; N9-N10-C11-C12 130°; N13-C14-B15-O16 126°; C14-B15-O16-H30 178°	9.95

O=[N+]([O-])c1csc(B(O)OC(F)(F)F)c1:

conformer	shape	energy above the lowest (kcal/mol)
1	O1-N2-C4-C5 180°; S6-C7-B8-O9 -180°; C7-B8-O9-H17 0°; C7-B8-O10-C11 180°; B8-O10-C11-F12 61°	0.00
2	O1-N2-C4-C5 179°; S6-C7-B8-O9 1°; C7-B8-O9-H17 0°; C7-B8-O10-C11 -179°; B8-O10-C11-F12 -60°	0.72

O=[N+]([O-])c1n[nH]c(C[C@]2(O)C[C@H](O)OCN2)n1:

conformer	shape	energy above the lowest (kcal/mol)
1	O1-N2-C4-N5 173°; N6-C7-C8-C9 -43°; C7-C8-C9-O10 60°; C8-C9-O10-H21 81°; C11-C12-O13-H25 -178°; C8 on C9 equatorial; O10 on C9 axial; O13 on C12 equatorial; hydrogen bond N6-H···O10 2.20 Å	0.00
2	O1-N2-C4-N5 -176°; N6-C7-C8-C9 -38°; C7-C8-C9-O10 61°; C8-C9-O10-H21 71°; C11-C12-O13-H25 174°; C8 on C9 axial; O10 on C9 equatorial; O13 on C12 axial; hydrogen bond N6-H···O10 2.19 Å	0.22
3	O1-N2-C4-N5 -177°; N6-C7-C8-C9 -40°; C7-C8-C9-O10 -51°; C8-C9-O10-H21 -59°; C11-C12-O13-H25 175°; C8 on C9 axial; O10 on C9 equatorial; O13 on C12 axial; hydrogen bond N6-H···N16 2.21 Å	0.58
4	O1-N2-C4-N5 -173°; N6-C7-C8-C9 52°; C7-C8-C9-O10 177°; C8-C9-O10-H21 174°; C11-C12-O13-H25 173°; hydrogen bond O10-H···O14 2.24 Å	0.80
5	O1-N2-C4-N5 178°; N6-C7-C8-C9 48°; C7-C8-C9-O10 -65°; C8-C9-O10-H21 -165°; C11-C12-O13-H25 177°; C8 on C9 axial; O10 on C9 equatorial; O13 on C12 axial; hydrogen bond N6-H···O10 2.22 Å	1.29

O=[N+]([O-])c1n[nH]c(C[C@]2(O)C[C@@H](O)OCN2)n1:

conformer	shape	energy above the lowest (kcal/mol)
1	O1-N2-C4-N5 177°; N6-C7-C8-C9 -56°; C7-C8-C9-O10 63°; C8-C9-O10-H21 -158°; C11-C12-O13-H25 179°; C8 on C9 equatorial; O10 on C9 axial; O13 on C12 axial; hydrogen bond N6-H···O10 2.29 Å; hydrogen bond O10-H···O13 1.92 Å	0.00
2	O1-N2-C4-N5 -4°; N6-C7-C8-C9 -49°; C7-C8-C9-O10 62°; C8-C9-O10-H21 82°; C11-C12-O13-H25 32°; C8 on C9 equatorial; O10 on C9 axial; O13 on C12 axial; hydrogen bond N6-H···O10 2.27 Å; hydrogen bond O13-H···O10 2.05 Å	1.94
3	O1-N2-C4-N5 -5°; N6-C7-C8-C9 -40°; C7-C8-C9-O10 -55°; C8-C9-O10-H21 64°; C11-C12-O13-H25 33°; C8 on C9 equatorial; O10 on C9 axial; O13 on C12 axial; hydrogen bond N6-H···N16 2.22 Å; hydrogen bond O13-H···O10 1.99 Å	2.07
4	O1-N2-C4-N5 -5°; N6-C7-C8-C9 -52°; C7-C8-C9-O10 63°; C8-C9-O10-H21 -168°; C11-C12-O13-H25 172°; hydrogen bond N6-H···O10 2.25 Å; hydrogen bond O10-H···O13 1.90 Å	2.33
5	O1-N2-C4-N5 -8°; N6-C7-C8-C9 -52°; C7-C8-C9-O10 60°; C8-C9-O10-H21 152°; C11-C12-O13-H25 -175°; hydrogen bond N6-H···O10 2.21 Å	3.19